Relaxed molecules, calculated positions (Å). Atoms in the order of the SMILES, hydrogens last

O=C(CCCl)OP(=O)(O)O:

Bonds of each atom but hydrogen, with their lengths:
O1: C2 1.204
C2: O1 1.204, C3 1.501, O6 1.355
C3: C2 1.501, C4 1.515, H11 1.094, H12 1.086
C4: C3 1.515, Cl5 1.785, H13 1.084, H14 1.084
Cl5: C4 1.785
O6: C2 1.355, P7 1.635
P7: O6 1.635, O8 1.442, O9 1.555, O10 1.576
O8: P7 1.442
O9: P7 1.555, H15 0.973
O10: P7 1.576, H16 0.962

Angles: O1–C2–C3 125°, O1–C2–O6 123°, C3–C2–O6 112°, C2–C3–C4 113°, C3–C4–Cl5 110°, C2–O6–P7 123°, O6–P7–O8 110°, O6–P7–O9 105°, O6–P7–O10 103°, O8–P7–O9 117°, O8–P7–O10 117°, O9–P7–O10 103°

atom x y z
O1 -1.873 0.256 0.095
C2 -0.760 0.266 -0.365
C3 -0.410 -0.102 -1.778
C4 0.826 -0.972 -1.874
Cl5 0.588 -2.490 -0.965
O6 0.333 0.661 0.332
P7 0.323 0.914 1.947
O8 1.542 1.571 2.350
O9 -1.016 1.654 2.226
O10 0.071 -0.531 2.524
H11 -0.224 0.830 -2.319
H12 -1.275 -0.590 -2.217
H13 1.694 -0.481 -1.448
H14 1.025 -1.245 -2.904
H15 -1.738 1.259 1.707
H16 0.893 -1.003 2.691

CN(C)CC(=O)SCF:

Bonds of each atom but hydrogen, with their lengths:
C1: N2 1.454, H10 1.090, H11 1.098, H12 1.088
N2: C1 1.454, C3 1.453, C4 1.444
C3: N2 1.453, H13 1.100, H14 1.088, H15 1.089
C4: N2 1.444, C5 1.516, H16 1.099, H17 1.093
C5: C4 1.516, O6 1.203, S7 1.793
O6: C5 1.203
S7: C5 1.793, C8 1.789
C8: S7 1.789, F9 1.379, H18 1.087, H19 1.087
F9: C8 1.379

Angles: C1–N2–C3 111°, C1–N2–C4 111°, C3–N2–C4 112°, N2–C4–C5 112°, C4–C5–O6 123°, C4–C5–S7 113°, O6–C5–S7 124°, C5–S7–C8 97°, S7–C8–F9 111°

atom x y z
C1 -0.983 1.256 -1.126
N2 -0.541 -0.127 -1.056
C3 -1.143 -0.913 -2.119
C4 -0.820 -0.690 0.244
C5 0.183 -0.236 1.286
O6 -0.066 -0.176 2.461
S7 1.791 0.139 0.586
C8 2.657 0.394 2.131
F9 3.153 -0.791 2.633
H10 -0.504 1.838 -0.339
H11 -2.072 1.345 -1.014
H12 -0.695 1.681 -2.085
H13 -2.241 -0.936 -2.053
H14 -0.869 -0.485 -3.081
H15 -0.770 -1.935 -2.077
H16 -1.825 -0.461 0.625
H17 -0.720 -1.777 0.194
H18 3.495 1.057 1.930
H19 1.970 0.815 2.860